Vibrations (calculated, gas phase, harmonic):

NC(=O)C#CC[C@@H]1CO1, C6H7NO2:

Vibrational wavenumbers, cm⁻¹: 21, 51, 82, 134, 182, 223, 321, 353, 367, 424, 562, 574, 622, 728, 753, 786, 860, 925, 983, 1034, 1099, 1104, 1111, 1169, 1177, 1252, 1300, 1352, 1375, 1440, 1472, 1533, 1621, 1755, 2309, 3047, 3089, 3119, 3137, 3217, 3603, 3747
Zero-point energy: 77.2 kcal/mol
Entropy at 298.15 K (vibrations below 60 cm^-1 counted as 60): 407.0 J/(mol K)
Rotational constants (GHz): 3.732, 0.768, 0.685

NC(=O)C#CCS, C4H5NOS:

Vibrational wavenumbers, cm⁻¹: 12, 68, 119, 144, 187, 218, 335, 391, 505, 568, 573, 690, 738, 753, 795, 1011, 1088, 1100, 1220, 1280, 1369, 1468, 1620, 1755, 2304, 2710, 3076, 3127, 3610, 3755
Zero-point energy: 52.3 kcal/mol
Entropy at 298.15 K (vibrations below 60 cm^-1 counted as 60): 389.3 J/(mol K)
Rotational constants (GHz): 6.549, 0.778, 0.715

NC(=O)C#CCc1ccco1, C8H7NO2:

Vibrational wavenumbers, cm⁻¹: 14, 44, 45, 99, 135, 145, 221, 276, 344, 387, 500, 567, 595, 609, 624, 715, 732, 747, 752, 829, 882, 899, 956, 957, 1028, 1086, 1099, 1101, 1163, 1228, 1231, 1259, 1348, 1375, 1431, 1475, 1552, 1620, 1647, 1754, 2310, 3039, 3074, 3262, 3272, 3295, 3611, 3757
Zero-point energy: 84.5 kcal/mol
Entropy at 298.15 K (vibrations below 60 cm^-1 counted as 60): 437.3 J/(mol K)
Rotational constants (GHz): 3.411, 0.446, 0.396

NC(=O)CC#COC(F)(F)F, C5H4F3NO2:

Vibrational wavenumbers, cm⁻¹: 10, 30, 42, 78, 116, 240, 261, 316, 347, 395, 396, 455, 505, 512, 554, 596, 623, 668, 704, 834, 864, 930, 948, 1104, 1215, 1239, 1256, 1261, 1326, 1345, 1377, 1457, 1621, 1775, 2375, 3074, 3118, 3606, 3745
Zero-point energy: 59.1 kcal/mol
Entropy at 298.15 K (vibrations below 60 cm^-1 counted as 60): 441.1 J/(mol K)
Rotational constants (GHz): 3.039, 0.434, 0.412

NC(=O)CC#Cc1ccncc1, C9H8N2O:

Vibrational wavenumbers, cm⁻¹: 12, 28, 48, 91, 138, 265, 279, 309, 323, 381, 417, 506, 522, 527, 552, 578, 671, 679, 746, 749, 836, 858, 885, 950, 983, 1005, 1005, 1018, 1090, 1102, 1108, 1234, 1238, 1244, 1278, 1331, 1352, 1372, 1441, 1457, 1529, 1590, 1621, 1642, 1775, 2300, 3070, 3114, 3178, 3180, 3210, 3212, 3601, 3742
Zero-point energy: 96.3 kcal/mol
Entropy at 298.15 K (vibrations below 60 cm^-1 counted as 60): 441.0 J/(mol K)
Rotational constants (GHz): 3.317, 0.334, 0.329